Calculated forces (±0.009 eV/Å), one bond to hydrogen stretched or pressed. Atoms in the order of the SMILES, hydrogens last

molecule,bond,relaxed length (Å),length (Å),"force on H, away from its neighbour (eV/Å)",energy above the relaxed shape (eV)
CSC[C@H](O)[C@H](O)[C@H]1CO1,C1–H13,1.087,1.000,3.715,0.147
C=CC/C=C/c1ccc(N)cc1,C1–H14,1.080,1.296,-4.203,0.557